Geometry, calculated (gas phase, Å, at the energy minimum)

C(=N\c1cccc2cccnc12)/[C@H]1CCOCO1, C14H14N2O2:

32
C(=N\c1cccc2cccnc12)/[C@H]1CCOCO1
C 1.85 -2.26 -1.17
C -1.18 1.32 -1.55
H 2.83 -2.78 3.54
H -2.18 2.83 -3.37
H -3.94 2.96 -0.31
H -3.82 2.12 -1.86
C 1.23 -1.38 3.71
C -1.66 3.36 -2.56
H 3.49 -3.65 -1.11
H -2.72 0.70 -0.18
C 2.10 -2.18 3.02
C 2.93 -3.02 0.85
H -1.63 0.75 -2.37
C 1.00 -1.44 -0.46
C 0.29 -0.62 2.97
H 1.23 -1.33 4.78
O -2.58 3.74 -1.59
O -0.64 2.54 -2.05
C 2.05 -2.21 1.61
H -1.74 2.07 0.38
N 0.21 -0.62 1.66
C -2.23 1.63 -0.49
H 3.67 -3.62 1.36
H 0.65 1.09 -0.36
C -3.25 2.60 -1.07
N 0.01 -0.72 -1.15
H 1.75 -2.29 -2.25
C 2.83 -3.03 -0.52
H -0.42 0.01 3.49
C 1.08 -1.40 0.97
C -0.06 0.54 -0.97
H -1.18 4.26 -2.93

Rotational constants (GHz): 0.936, 0.214, 0.182

CCC[C@H](c1cnnc(C#N)c1)c1nnn[nH]1, C10H11N7:

28
CCC[C@H](c1cnnc(C#N)c1)c1nnn[nH]1
C -0.95 0.17 0.88
C 1.45 -2.90 -1.28
H -0.75 2.21 1.52
H -1.40 0.88 3.52
H -1.06 0.81 -1.18
C -0.70 -1.61 -2.03
H -2.29 1.84 0.75
C 0.85 1.30 -0.42
C -2.15 1.23 2.82
H -1.61 -1.14 -2.40
N 1.05 2.37 -1.20
H -1.73 -0.59 0.78
N 3.55 -4.26 -0.59
C -1.53 1.46 1.44
N 2.20 2.98 -0.83
C 0.10 -0.97 -1.09
C -0.31 0.36 -0.51
H -2.57 2.16 3.21
H -0.19 -0.23 1.55
H 0.51 2.75 -1.95
N 2.67 2.28 0.15
C 2.61 -3.67 -0.92
N 1.85 1.22 0.43
H -2.95 0.49 2.77
C 1.24 -1.65 -0.70
H 1.93 -1.24 0.02
N 0.64 -3.46 -2.18
N -0.44 -2.80 -2.56

Rotational constants (GHz): 0.620, 0.303, 0.256